Isomers (computed, gas phase, 298.15 K)

C10H9NO (±0.5 kcal/mol)

isomer: relative enthalpy (kcal/mol)
CC(=O)c1ccc(CC#N)cc1: 0.0
Nc1ccc(-c2ccco2)cc1: 5.9
Cc1ccc(-c2ccncc2)o1: 7.7

C10H18O2SSi (±0.2 kcal/mol)

C[Si](C)(C)[C@@H]1C=C[C@@H](S(C)(=O)=O)C=C1: 0.0
C[Si](C)(C)[C@@H]1C=C[C@H](S(C)(=O)=O)C=C1: 0.5

C14H20O (±0.2 kcal/mol)

CC[C@@H]1CC[C@H](Oc2ccccc2)CC1: 0.1
CC[C@@H]1CC[C@@H](Oc2ccccc2)CC1: 0.0

C6H10FNO2 (±0.5 kcal/mol)

CC(=O)CCC(=O)NCF: 0.0
CCCC(=O)O/N=C\CF: 49.9
CO/C(CC(C)=O)=N/CF: 26.9
CN(C[C@H]1CO1)C(=O)CF: 45.6
CC(=O)CN(C)C(=O)CF: 16.4
O=C(CCF)/N=C/CCO: 26.4
CC(=O)CNC(=O)CCF: 4.7
CN(CC=O)C(=O)CCF: 20.8